Reaction enthalpies from bond strengths, calculated (isolated molecules, 298.15 K, bond dissociation enthalpies in kcal/mol, ±0.5 kcal/mol)

C=C(C)CC(F)=S + [H][H] (hydrogen) → C=CCC(F)=S + C (methane); broken C-C in C=C(C)CC(F)=S 100.6, H-H in [H][H] (hydrogen) 104.1; formed C-H in C=CCC(F)=S 109.0, C-H in C (methane) 104.7; ΔH 204.7 - 213.7 = -9.0 kcal/mol

COC(=O)C=CCOO + Cl (hydrogen chloride) → O=C(C=CCOO)OCCl + [H][H] (hydrogen); broken C-H in COC(=O)C=CCOO 99.2, Cl-H in Cl (hydrogen chloride) 103.0; formed C-Cl in O=C(C=CCOO)OCCl 80.8, H-H in [H][H] (hydrogen) 104.1; ΔH 202.2 - 184.9 = 17.3 kcal/mol